## Geometry and vibrations of N#C[C@H]1NC(=O)[C@H]1Cl, C4H3ClN2O (calculated, gas phase, Å, at the energy minimum)

Harmonic vibrations (cm^-1): 53, 122, 171, 223, 288, 399, 471, 507, 570, 664, 747, 792, 909, 986, 1018, 1084, 1160, 1180, 1257, 1279, 1376, 1384, 1891, 2298, 3091, 3142, 3628
Zero-point energy: 43.9 kcal/mol
Entropy at 298.15 K (vibrations below 60 cm^-1 counted as 60): 363.5 J/(mol K)
Rotational constants (GHz): 2.330, 1.643, 1.086

11
N#C[C@H]1NC(=O)[C@H]1Cl C4H3ClN2O
N 2.67 -1.10 0.52
C 1.76 -0.43 0.27
C 0.64 0.44 -0.09
N -0.17 -0.04 -1.20
C -1.32 -0.24 -0.47
O -2.40 -0.66 -0.74
C -0.64 0.32 0.80
Cl -0.58 -0.76 2.17
H 1.00 1.46 -0.21
H 0.06 -0.25 -2.16
H -1.03 1.28 1.12